## Conformers of C=C/C=C(\C(=O)O)N(C)C, calculated (isolated molecules, atoms numbered as in the SMILES, hydrogens last, ±0.004 eV)

conformer	shape	ΔE (eV)
1	C1-C2-C3-C4 179°; C3-C4-C5-O6 31°; C4-C5-O7-H15 -1°; C3-C4-N8-C9 -116°	0.000
2	C1-C2-C3-C4 179°; C3-C4-C5-O6 38°; C4-C5-O7-H15 179°; C3-C4-N8-C9 -131°	0.034
3	C1-C2-C3-C4 -42°; C3-C4-C5-O6 41°; C4-C5-O7-H15 -3°; C3-C4-N8-C9 -122°	0.246
4	C1-C2-C3-C4 -47°; C3-C4-C5-O6 -45°; C4-C5-O7-H15 4°; C3-C4-N8-C9 -7°	0.252